Fish of single atoms of Na, Na14, computed:

Start (Å):
Na (4.32, 1.07, 0.04); Na (2.34, 2.10, 0.02); Na (0.39, 3.02, -0.09); Na (-1.38, 1.96, 0.03); Na (-3.26, 0.43, -0.01); Na (-4.93, -1.11, 0.05); Na (-6.57, -2.32, -0.11); Na (-6.62, -0.04, 0.02); Na (-6.55, 2.27, 0.09); Na (-4.89, 1.04, -0.04); Na (-1.43, -2.00, -0.03); Na (0.26, -3.09, 0.03); Na (2.48, -2.06, -0.11); Na (4.42, -1.02, 0.02)

Relaxed: Na14
Energy released: 1973 kJ/mol, ±2%

Relaxed positions (Å):
Na 2.75 0.76 0.19
Na 0.05 2.79 -1.56
Na -1.02 4.69 1.38
Na -2.98 -0.19 -1.72
Na -0.75 1.11 1.15
Na -3.06 -1.50 1.58
Na -5.08 -3.08 -0.84
Na -5.93 0.35 0.25
Na -3.45 3.09 -0.62
Na -3.68 2.03 2.57
Na -1.44 -3.65 -0.99
Na 2.27 -3.46 -1.10
Na 0.37 -0.70 -1.85
Na 0.51 -1.95 1.48

Heated to 2200 K, 1.5 ps at each temperature: Na13 and Na

Star of single atoms of Ca and F, Ca9F12:

Start (Å):
Ca (-0.02, 7.48, 0.05); Ca (-0.66, 5.38, 0.09); F (-1.37, 3.34, -0.09); F (-2.01, 1.37, 0.00); F (-2.62, -0.68, 0.04); F (-3.35, -2.80, -0.04); Ca (-3.91, -4.87, -0.02); Ca (-1.85, -4.25, 0.03); F (-0.28, -2.81, -0.05); F (1.44, -1.70, 0.01); Ca (3.21, -0.43, 0.06); F (5.05, 0.69, -0.04); Ca (6.74, 1.88, 0.03); F (3.24, 2.27, -0.00); F (1.13, 2.29, -0.07); Ca (-3.27, 2.31, 0.12); F (-5.41, 2.34, -0.11); F (-5.03, 0.84, 0.04); Ca (2.02, -4.26, -0.05); F (3.68, -5.39, 0.12); Ca (3.31, -2.70, 0.09)

Relaxed: Ca9F12
Energy released: 51.4 eV, ±2%